(LiBr)15 clusters by shape (machine-learned potential, ±0.4 kcal/mol), computed:

| shape | neighbours per atom | length × width × height (Å) | energy above the lowest of the shapes tried (kcal/mol) |
| --- | --- | --- | --- |
| stack of 5 rings of 6 atoms | 3.6 | 10.4 × 5.4 × 4.8 | 4.2 |
| stack of 3 rings of 10 atoms | 3.3 | 8.6 × 8.5 × 5.2 | 30.7 |
| block of 2 × 3 × 5 atoms | 3.9 | 10.4 × 5.6 × 3.0 | 0.0 |

Lowest (Å):
atom,x,y,z
Li,0.282,0.168,0.212
Br,-0.261,-0.216,2.565
Li,0.217,0.024,5.059
Br,-0.239,-0.208,7.557
Li,0.329,0.182,9.903
Br,-0.312,2.529,-0.138
Li,-0.050,2.530,2.487
Br,-0.297,2.535,5.059
Li,-0.019,2.541,7.628
Br,-0.251,2.545,10.257
Li,0.278,4.889,0.210
Br,-0.261,5.279,2.562
Li,0.228,5.045,5.053
Br,-0.227,5.286,7.550
Li,0.344,4.904,9.896
Br,2.655,-0.008,-0.041
Li,2.316,-0.002,2.491
Br,2.694,-0.251,5.047
Li,2.340,0.001,7.602
Br,2.704,-0.003,10.130
Li,2.360,2.529,0.039
Br,2.619,2.532,2.579
Li,2.394,2.522,5.044
Br,2.647,2.536,7.504
Li,2.418,2.538,10.047
Br,2.652,5.067,-0.044
Li,2.316,5.066,2.488
Br,2.705,5.318,5.038
Li,2.353,5.069,7.593
Br,2.720,5.075,10.119